## Conformers, calculated (isolated molecules, atoms numbered as in the SMILES, hydrogens last, ±0.004 eV)

### C#Cc1cncc(C#Cc2ccc(CN)cc2)c1

conformer: shape, energy above the lowest (eV)
1: C12-C13-C14-N15 144°; C13-C14-N15-H26 -68°, 0.000
2: C12-C13-C14-N15 -39°; C13-C14-N15-H26 -66°, 0.005
3: C12-C13-C14-N15 89°; C13-C14-N15-H26 -58°, 0.014
4: C12-C13-C14-N15 -89°; C13-C14-N15-H26 -58°, 0.037
5: C12-C13-C14-N15 176°; C13-C14-N15-H26 61°, 0.055

### CS[C@H](NC(C)=O)[P@@](CC=O)n1nnc(CN)c1C(F)F

1: C1-S2-C3-N4 -153°; S2-C3-N4-C5 144°; C3-N4-C5-C6 170°; S2-C3-P8-C9 77°; C3-P8-C9-C10 169°, 0.000
2: C1-S2-C3-N4 -67°; S2-C3-N4-C5 137°; C3-N4-C5-C6 171°; S2-C3-P8-C9 89°; C3-P8-C9-C10 -53°; hydrogen bond N4-H···O11 2.21 Å, 0.039
3: C1-S2-C3-N4 -113°; S2-C3-N4-C5 76°; C3-N4-C5-C6 175°; S2-C3-P8-C9 66°; C3-P8-C9-C10 172°; hydrogen bond N4-H···N13 2.05 Å, 0.043
4: C1-S2-C3-N4 -78°; S2-C3-N4-C5 150°; C3-N4-C5-C6 170°; S2-C3-P8-C9 56°; C3-P8-C9-C10 168°, 0.063
5: C1-S2-C3-N4 -154°; S2-C3-N4-C5 144°; C3-N4-C5-C6 169°; S2-C3-P8-C9 78°; C3-P8-C9-C10 175°, 0.063

### COC[C@H]1C=CCOO1

1: C1-O2-C3-C4 -178°; O2-C3-C4-C5 61°, 0.000
2: C1-O2-C3-C4 90°; O2-C3-C4-C5 170°, 0.011
3: C1-O2-C3-C4 180°; O2-C3-C4-C5 67°, 0.013
4: C1-O2-C3-C4 173°; O2-C3-C4-C5 164°, 0.016
5: C1-O2-C3-C4 -75°; O2-C3-C4-C5 -39°, 0.041